Calculated positions (Å), displacements from the relaxed shape (Å), forces (eV/Å, ±0.009) and work on the way back, half of force times distance (eV), distorted molecules. Atoms in the order of the SMILES, hydrogens last

## CC(=O)O/N=C/C=C\F

atom x y z dx dy dz Fx Fy Fz work
C1 2.925 -0.471 1.498 -0.053 -0.067 0.055 5.811 -0.327 -1.666 0.189
C2 2.237 0.335 0.542 0.111 -0.079 0.024 -5.357 -1.187 -0.240 0.253
O3 2.282 1.280 -0.101 -0.174 -0.110 -0.020 4.685 4.965 -2.182 0.659
O4 0.932 -0.160 0.450 0.056 -0.003 -0.012 -1.537 -4.384 2.437 0.051
N5 0.080 0.529 -0.287 0.081 -0.014 0.103 -2.821 1.167 -2.061 0.229
C6 -1.140 -0.015 -0.389 -0.008 0.041 0.001 4.400 -1.575 2.623 0.049
C7 -2.106 0.569 -1.190 0.085 0.070 0.016 -5.845 -0.065 -2.477 0.271
C8 -3.439 -0.056 -1.324 -0.032 -0.018 -0.038 4.625 1.715 1.310 0.114
F9 -3.718 -1.168 -0.616 0.014 -0.023 -0.009 0.060 0.437 -0.402 0.003
H10 3.062 -1.533 1.046 -0.007 -0.116 -0.010 -0.235 1.831 1.060 0.111
H11 4.033 0.114 1.490 0.076 0.059 -0.028 -2.746 -2.002 0.648 0.172
H12 2.437 -0.467 2.431 -0.074 -0.004 0.007 -0.368 -0.081 1.017 -0.017
H13 -1.238 -0.974 0.222 0.066 -0.022 0.024 -0.579 1.219 -1.097 0.046
H14 -1.963 1.517 -1.829 0.023 0.126 -0.052 0.028 -1.729 1.350 0.144
H15 -4.290 0.379 -1.807 -0.068 0.037 0.073 -0.122 0.018 -0.319 0.007

Sum of the work: 2.279 eV. Energy above the relaxed shape: 2.418 eV

## Cc1ncccc1B(O)O

atom x y z dx dy dz Fx Fy Fz work
C1 -0.731 1.038 -1.769 0.047 0.080 0.006 -2.047 -6.230 1.658 0.292
C2 0.165 0.158 -0.821 0.009 0.031 0.114 -1.197 2.458 -5.783 0.297
N3 1.133 -0.320 -1.576 -0.057 0.067 0.037 3.283 -3.615 0.907 0.198
C4 2.093 -1.275 -1.012 0.023 -0.134 -0.060 -11.012 6.682 9.825 0.869
C5 2.040 -1.482 0.458 0.072 -0.054 0.058 -3.294 2.197 -4.930 0.321
C6 0.842 -0.875 1.069 -0.054 0.018 -0.027 3.569 -0.747 0.053 0.104
C7 -0.054 0.026 0.476 -0.010 0.116 0.033 2.148 -4.200 2.424 0.214
B8 -1.218 0.340 1.325 0.003 -0.146 0.017 -2.555 4.638 0.033 0.342
O9 -1.392 0.154 2.614 -0.118 0.066 0.002 1.100 -2.530 2.774 0.146
O10 -2.072 1.378 0.980 0.117 0.028 0.093 -1.278 0.590 -3.891 0.247
H11 -0.764 1.949 -1.458 0.005 -0.056 0.007 0.070 5.878 1.702 0.158
H12 -1.824 0.684 -1.788 -0.024 0.104 -0.056 1.440 0.144 0.032 0.011
H13 -0.342 0.923 -2.704 0.105 0.007 0.104 0.900 -0.019 -2.431 0.079
H14 2.729 -1.519 -1.599 -0.160 0.014 -0.059 7.908 -3.434 -7.017 0.450
H15 2.807 -2.114 0.775 0.101 -0.065 -0.111 0.585 -0.813 1.608 0.033
H16 0.782 -0.952 2.122 0.008 0.135 -0.031 -0.245 -0.510 1.013 0.051
H17 -2.146 0.516 3.082 -0.131 0.024 0.014 0.104 0.168 -0.716 0.010
H18 -2.182 1.597 -0.014 -0.072 -0.010 0.016 0.520 -0.654 2.737 -0.006

Sum of the work: 3.816 eV. Energy above the relaxed shape: 3.715 eV

## OCCC=C=CCc1ccc(F)cc1

atom x y z dx dy dz Fx Fy Fz work
O1 1.092 -1.417 -1.359 0.008 0.037 0.030 -0.109 -1.168 -0.680 0.032
C2 0.008 -2.307 -1.693 0.009 0.000 0.013 0.354 0.919 -1.165 0.006
C3 -1.220 -1.519 -2.160 0.005 0.022 0.011 0.512 -0.624 -0.477 0.008
C4 -1.877 -0.740 -1.068 0.029 0.015 0.011 -1.677 0.932 -2.880 0.033
C5 -1.682 -0.903 0.174 -0.012 -0.022 -0.029 1.054 0.036 4.034 0.065
C6 -1.430 -0.992 1.477 0.015 0.010 -0.011 -0.874 -0.369 -0.754 0.004
C7 -0.459 -0.166 2.296 -0.007 0.017 0.014 0.850 -1.035 0.289 0.010
C8 0.353 0.767 1.462 0.016 -0.022 0.010 -0.624 1.814 -0.642 0.028
C9 -0.287 2.008 0.987 -0.032 0.046 0.007 2.403 -3.097 0.609 0.108
C10 0.424 2.846 0.191 -0.030 -0.005 0.008 1.314 -0.044 -0.289 0.021
C11 1.770 2.541 -0.140 0.005 -0.006 0.002 -1.389 -0.439 0.604 0.002
F12 2.466 3.361 -0.903 0.012 -0.042 0.012 0.269 0.795 -0.547 0.018
C13 2.373 1.396 0.290 -0.014 -0.002 -0.013 0.598 -0.429 0.232 0.005
C14 1.674 0.497 1.111 0.013 -0.026 0.004 -1.372 1.695 -0.443 0.032
H15 0.797 -0.786 -0.713 0.007 0.042 0.009 -0.347 0.279 0.402 -0.006
H16 0.346 -2.957 -2.532 -0.008 -0.005 -0.025 0.014 0.590 0.631 0.009
H17 -0.265 -2.949 -0.881 -0.004 -0.009 -0.030 -0.027 -0.333 0.705 0.009
H18 -0.918 -0.849 -2.977 0.014 0.010 -0.005 -0.097 -0.138 0.202 0.002
H19 -1.922 -2.255 -2.585 0.025 -0.013 0.015 -0.018 0.325 0.092 0.002
H20 -2.688 -0.028 -1.377 -0.024 0.013 0.010 0.839 -0.613 0.252 0.013
H21 -2.028 -1.727 2.029 -0.008 0.007 -0.017 0.265 0.224 -0.080 0.000
H22 0.268 -0.908 2.783 0.039 -0.046 -0.016 -1.142 1.075 -0.245 0.045
H23 -1.023 0.408 3.057 -0.024 0.055 -0.005 0.358 -0.502 -0.157 0.018
H24 -1.289 2.174 1.237 -0.006 -0.006 0.000 -1.262 0.361 0.329 -0.003
H25 -0.027 3.733 -0.152 -0.036 -0.030 0.035 -0.241 0.957 -0.506 0.019
H26 3.410 1.214 0.014 0.001 0.019 -0.010 -0.270 0.001 0.032 0.000
H27 2.147 -0.365 1.462 0.014 0.019 0.000 0.618 -1.212 0.449 0.007

Sum of the work: 0.487 eV. Energy above the relaxed shape: 0.494 eV

## COOCOc1ccccc1

atom x y z dx dy dz Fx Fy Fz work
C1 -0.622 2.203 -2.247 0.050 0.180 -0.096 -8.851 -17.686 15.950 2.579
O2 -0.702 2.853 -1.067 0.022 -0.034 -0.037 0.889 3.376 2.710 0.098
O3 -1.288 2.065 0.059 -0.010 -0.030 0.005 -1.508 -0.182 -2.949 -0.003
C4 -0.334 1.964 0.967 -0.074 -0.001 -0.034 2.802 1.044 3.385 0.162
O5 0.774 1.151 0.671 -0.014 0.021 0.073 -2.147 -2.187 -0.891 0.040
C6 0.405 -0.255 0.515 -0.155 -0.033 -0.058 21.175 10.742 -1.937 1.762
C7 1.597 -0.973 0.486 -0.096 0.038 0.100 5.059 -1.529 -2.559 0.400
C8 1.507 -2.428 0.333 -0.068 -0.037 -0.017 9.049 4.123 -0.739 0.378
C9 0.384 -2.990 0.409 0.055 0.006 -0.094 -9.363 -1.528 1.416 0.329
C10 -0.782 -2.186 0.634 0.011 0.016 -0.049 -0.520 -2.564 0.643 0.039
C11 -0.572 -0.788 0.770 0.122 0.024 0.058 -18.420 -11.165 2.484 1.186
H12 -1.788 1.711 -2.265 -0.122 0.055 0.135 2.783 1.258 -1.338 0.225
H13 -0.046 1.191 -2.014 -0.052 0.001 -0.043 -0.389 2.071 -1.306 -0.039
H14 -0.392 2.674 -2.892 -0.097 0.026 0.065 5.293 11.085 -14.590 0.587
H15 -0.832 1.675 1.974 -0.067 0.102 0.088 0.485 0.238 -1.715 0.080
H16 0.255 2.893 1.108 0.057 -0.038 -0.086 -1.044 0.113 0.149 0.038
H17 2.847 -0.344 0.276 0.196 0.180 -0.002 -4.383 -2.055 0.852 0.615
H18 2.413 -3.127 0.121 -0.046 -0.130 -0.085 -1.251 1.853 0.623 0.118
H19 0.169 -4.020 0.467 -0.069 0.052 -0.009 0.404 -1.188 -0.450 0.043
H20 -1.841 -2.798 0.789 -0.075 -0.138 -0.004 2.821 2.262 -0.425 0.261
H21 -1.457 -0.306 0.740 0.127 -0.093 -0.075 -2.885 1.918 0.689 0.298

Sum of the work: 9.195 eV. Energy above the relaxed shape: 8.479 eV

## O=C(Cc1ccc(F)cc1)NCC(F)(F)F

atom x y z dx dy dz Fx Fy Fz work
O1 2.280 -2.031 -0.740 0.065 0.079 -0.090 4.407 -4.765 -2.624 -0.073
C2 1.472 -1.351 -0.321 0.075 -0.052 -0.058 -5.403 6.835 3.038 0.468
C3 1.790 -0.222 0.679 0.004 -0.018 -0.042 2.802 1.105 2.611 0.059
C4 0.691 0.942 1.133 -0.007 0.196 -0.004 6.984 -18.432 11.649 1.854
C5 -0.031 0.558 2.427 0.003 0.028 0.123 2.020 0.915 -4.260 0.246
C6 -1.069 1.384 2.507 -0.008 -0.007 -0.171 -3.680 -3.418 10.590 0.879
C7 -1.430 2.483 1.854 -0.085 0.013 -0.009 0.744 0.870 -1.488 0.019
F8 -2.326 3.371 2.119 0.007 0.065 -0.097 -1.891 0.704 1.436 0.053
C9 -0.667 2.666 0.827 -0.022 -0.053 0.131 2.677 2.564 -7.289 0.575
C10 0.384 1.741 0.357 0.005 -0.108 0.014 -4.810 14.827 -11.888 0.896
N11 0.137 -1.256 -0.675 0.042 0.057 -0.010 3.548 -5.317 -3.491 0.060
C12 -0.303 -2.235 -1.664 0.063 0.016 -0.017 -3.709 -2.458 2.135 0.155
C13 -0.591 -1.722 -3.006 0.040 -0.148 -0.034 0.372 8.990 2.808 0.706
F14 -1.580 -0.605 -2.889 -0.018 0.011 -0.042 1.323 -1.038 0.976 0.038
F15 0.522 -0.961 -3.370 0.061 0.040 0.103 -0.978 -1.836 -0.837 0.110
F16 -1.176 -2.342 -3.873 -0.095 0.115 -0.006 -0.309 -4.157 -3.623 0.213
H17 2.724 0.386 0.217 0.116 0.053 -0.032 -1.948 -1.615 1.106 0.173
H18 2.218 -0.874 1.675 0.011 -0.158 0.089 -1.035 2.124 -2.548 0.287
H19 0.210 -0.339 3.030 0.007 -0.023 0.096 -0.216 1.060 -0.484 0.036
H20 -1.628 1.203 3.687 0.000 -0.035 0.103 0.920 0.608 -3.559 0.194
H21 -0.786 3.518 0.082 0.110 -0.058 -0.009 -0.301 -0.844 1.417 -0.002
H22 0.919 2.040 -0.716 -0.020 0.010 -0.150 -1.457 -1.125 3.025 0.218
H23 -0.408 -0.609 -0.287 0.118 -0.008 0.037 -2.705 2.804 1.511 0.143
H24 0.409 -3.086 -1.811 -0.001 -0.088 -0.020 -0.437 0.813 0.725 0.043
H25 -1.422 -2.673 -1.296 -0.132 0.062 0.039 3.080 0.784 -0.934 0.197

Sum of the work: 7.548 eV. Energy above the relaxed shape: 7.609 eV